Bonds broken and formed, calculated (isolated molecules, 298.15 K, bond dissociation enthalpies in kJ/mol, machine-learned potential, ±2 kJ/mol):

CC1CCC(C2CC2)C1 + Br -> CBr + C1CCC(C2CC2)C1; broken C-C in CC1CCC(C2CC2)C1 361, Br-H in Br 365; formed C-Br in CBr 294, C-H in C1CCC(C2CC2)C1 402; ΔH 726 - 696 = 30 kJ/mol